## Calculated conformers (isolated molecules, atoms numbered as in the SMILES, hydrogens last, from a machine-learned potential, ±0.1 kcal/mol)

### Cl[C@H](CCC1CC1)c1ccccc1

conformer: shape | relative energy (kcal/mol)
1: Cl1-C2-C3-C4 63°; C2-C3-C4-C5 62°; C3-C4-C5-C6 -160°; Cl1-C2-C8-C9 -120° | 0.00
2: Cl1-C2-C3-C4 176°; C2-C3-C4-C5 179°; C3-C4-C5-C6 -152°; Cl1-C2-C8-C9 63° | 0.18
3: Cl1-C2-C3-C4 174°; C2-C3-C4-C5 -64°; C3-C4-C5-C6 166°; Cl1-C2-C8-C9 -107° | 0.29
4: Cl1-C2-C3-C4 64°; C2-C3-C4-C5 -179°; C3-C4-C5-C6 154°; Cl1-C2-C8-C9 61° | 0.44
5: Cl1-C2-C3-C4 175°; C2-C3-C4-C5 -178°; C3-C4-C5-C6 154°; Cl1-C2-C8-C9 -114° | 0.47

### Cl[C@H](CCC1CC1)c1ccncc1

1: Cl1-C2-C3-C4 62°; C2-C3-C4-C5 63°; C3-C4-C5-C6 -159°; Cl1-C2-C8-C9 -127° | 0.00
2: Cl1-C2-C3-C4 177°; C2-C3-C4-C5 179°; C3-C4-C5-C6 -82°; Cl1-C2-C8-C9 -121° | 0.34
3: Cl1-C2-C3-C4 174°; C2-C3-C4-C5 -63°; C3-C4-C5-C6 167°; Cl1-C2-C8-C9 -108° | 0.46
4: Cl1-C2-C3-C4 64°; C2-C3-C4-C5 -177°; C3-C4-C5-C6 154°; Cl1-C2-C8-C9 60° | 0.52
5: Cl1-C2-C3-C4 176°; C2-C3-C4-C5 -179°; C3-C4-C5-C6 154°; Cl1-C2-C8-C9 -124° | 0.53